Conformers of CCC(F)(F)S[C@@H]1CCCC[C@@H]1[N+](=O)[O-] (calculated, isolated molecules, atoms numbered as in the SMILES, hydrogens last, ±0.4 kJ/mol)

conformer,shape,energy above the lowest (kJ/mol)
1,C1-C2-C3-F4 176°; C2-C3-S6-C7 -177°; C3-S6-C7-C8 -132°; C11-C12-N13-O14 -107°; S6 on C7 equatorial; N13 on C12 axial,0.00
2,C1-C2-C3-F4 -61°; C2-C3-S6-C7 -179°; C3-S6-C7-C8 -131°; C11-C12-N13-O14 72°; S6 on C7 equatorial; N13 on C12 axial,0.01
3,C1-C2-C3-F4 58°; C2-C3-S6-C7 -178°; C3-S6-C7-C8 -127°; C11-C12-N13-O14 -110°; S6 on C7 equatorial; N13 on C12 axial,0.32
4,C1-C2-C3-F4 -175°; C2-C3-S6-C7 -180°; C3-S6-C7-C8 -98°; C11-C12-N13-O14 -6°; S6 on C7 axial; N13 on C12 equatorial,1.46
5,C1-C2-C3-F4 -56°; C2-C3-S6-C7 66°; C3-S6-C7-C8 -107°; C11-C12-N13-O14 174°; S6 on C7 axial; N13 on C12 equatorial,11.88